Electron affinities of radicals (computed, gas phase, 298.15 K, from a machine-learned potential, ±0.5 kcal/mol)

radical: anion, electron affinity (kcal/mol)
COC1CC[C](C#N)C1: COC1CC[C-](C#N)C1, 28.3
COC(=O)[C]1CCCC1: COC(=O)[C-]1CCCC1, 30.3